Electron affinities of radicals, calculated (gas phase, 298.15 K, machine-learned potential, ±0.02 eV)

radical: anion, electron affinity (eV)
- C[C](CCN)C(=O)OO: C[C-](CCN)C(=O)OO, 1.926
- CC(CCN)C(=O)O[O]: CC(CCN)C(=O)O[O-], 2.321
- C[C](CCN)C(N)=O: C[C-](CCN)C(N)=O, 1.392
- CC(CCN)C([NH])=O: CC(CCN)C([NH-])=O, 3.025